Computed positions (Å) and forces (eV/Å, ±0.009), a distorted molecule. Atoms in the order of the SMILES, hydrogens last

[N-]=[N+]=N[C@H]1CCC[C@H]1C(F)(F)F:

Energy above the relaxed shape: 0.557 eV

20
positions, forces
N -3.305 0.781 -1.805 -2.609 1.214 -2.035
N -2.517 0.440 -1.113 4.564 -2.260 3.547
N -1.665 -0.014 -0.256 -2.217 0.986 -1.058
C -0.343 -0.216 -0.839 0.640 0.014 -0.593
C 0.326 1.110 -1.173 2.324 -1.138 1.703
C 0.732 1.612 0.257 0.277 1.577 -0.300
C 0.860 0.394 1.190 -2.979 -0.123 -1.778
C 0.601 -0.794 0.232 -2.650 0.499 1.106
C 0.038 -2.034 0.930 0.202 0.065 0.674
F -0.997 -1.830 1.823 1.230 -0.286 -1.698
F 1.038 -2.553 1.686 -0.499 -0.213 -0.390
F -0.327 -2.960 0.004 -0.003 0.576 1.098
H -0.411 -0.861 -1.704 -0.024 -0.351 -0.242
H 1.280 0.949 -1.748 -1.060 -0.005 0.295
H -0.289 1.779 -1.681 -1.012 1.082 -0.919
H 1.687 2.175 0.192 -0.560 -0.321 0.088
H -0.021 2.342 0.630 0.468 -0.598 -0.165
H 0.051 0.413 1.927 0.370 -0.007 0.012
H 1.775 0.311 1.631 2.326 -0.125 1.321
H 1.489 -1.084 -0.243 1.209 -0.585 -0.667